**Isomers, computed (isolated molecules, 298.15 K, from a machine-learned potential, ±1.3 kJ/mol)**

C8H13NO:

{"isomer": "C=CC1CCN(C=O)CC1", "relative_enthalpy_kj_per_mol": 0}
{"isomer": "C=CN1CCC(C=O)CC1", "relative_enthalpy_kj_per_mol": 64}
{"isomer": "C#CC1CCN(CO)CC1", "relative_enthalpy_kj_per_mol": 163}
{"isomer": "C#CN1CCC(CO)CC1", "relative_enthalpy_kj_per_mol": 186}
{"isomer": "C#CN1CCC(OC)CC1", "relative_enthalpy_kj_per_mol": 222}

C12H24N8OS:

{"isomer": "CC(=O)[C@H]1C[C@@H](N(C)C)[C@@](NN)(NNCCc2nnsn2)C1", "relative_enthalpy_kj_per_mol": 0}
{"isomer": "CC(=O)[C@H]1C[C@@H](N(C)C)[C@](NN)(NNCCc2nnsn2)C1", "relative_enthalpy_kj_per_mol": 6}
{"isomer": "CC(=O)[C@H]1C[C@H](N(C)C)[C@](NN)(NNCCc2nnsn2)C1", "relative_enthalpy_kj_per_mol": 8}
{"isomer": "CC(=O)[C@H]1C[C@H](N(C)C)[C@@](NN)(NNCCc2nnsn2)C1", "relative_enthalpy_kj_per_mol": 10}

C13H12OS:

{"isomer": "O[C@H](/C=C/c1ccccc1)c1cccs1", "relative_enthalpy_kj_per_mol": 0}
{"isomer": "O[C@H](/C=C\\c1ccccc1)c1cccs1", "relative_enthalpy_kj_per_mol": 8}